# Bond dissociation enthalpy by substituent, computed (isolated molecules, 298.15 K, ±0.4 kcal/mol)

| substituent | molecule | product | bond dissociation enthalpy (kcal/mol) |
| --- | --- | --- | --- |
| methoxy | COCC(F)Br | CO[CH]C(F)Br + [H] | 93.1 |
| hydroxy | OCC(F)Br | O[CH]C(F)Br + [H] | 93.3 |
| carboxy | O=C(O)CC(F)Br | O=C(O)[CH]C(F)Br + [H] | 95.2 |
| cyclobutyl | FC(Br)CC1CCC1 | FC(Br)[CH]C1CCC1 + [H] | 97.0 |
| nitro | O=[N+]([O-])CC(F)Br | O=[N+]([O-])[CH]C(F)Br + [H] | 98.9 |
| propargyl | C#CCCC(F)Br | C#CC[CH]C(F)Br + [H] | 99.1 |
| H | CC(F)Br | [CH2]C(F)Br + [H] | 101.4 |

| substituent | molecule | product | bond dissociation enthalpy (kcal/mol) |
| --- | --- | --- | --- |
| vinyl | C=CC[SiH2]C(=O)OC | C=CC[SiH]C(=O)OC + [H] | 90.9 |
| carbamoyl | COC(=O)[SiH2]CC(N)=O | COC(=O)[SiH]CC(N)=O + [H] | 91.3 |
| methyl | CC[SiH2]C(=O)OC | CC[SiH]C(=O)OC + [H] | 91.4 |
| H | COC(=O)[SiH2]C | COC(=O)[SiH]C + [H] | 91.6 |
| acetamido | COC(=O)[SiH2]CNC(C)=O | COC(=O)[SiH]CNC(C)=O + [H] | 91.6 |
| propynyl | CC#CC[SiH2]C(=O)OC | CC#CC[SiH]C(=O)OC + [H] | 91.6 |

| substituent | molecule | product | bond dissociation enthalpy (kcal/mol) |
| --- | --- | --- | --- |
| aminomethyl | NCc1ccc(Cl)[nH]1 | NCc1c[c]c(Cl)[nH]1 + [H] | 120.5 |
| methoxy | COc1ccc(Cl)[nH]1 | COc1c[c]c(Cl)[nH]1 + [H] | 120.5 |
| 4-aminophenyl | Nc1ccc(-c2ccc(Cl)[nH]2)cc1 | Nc1ccc(-c2c[c]c(Cl)[nH]2)cc1 + [H] | 120.6 |
| methyl | Cc1ccc(Cl)[nH]1 | Cc1c[c]c(Cl)[nH]1 + [H] | 120.6 |
| H | Clc1ccc[nH]1 | Clc1[c]cc[nH]1 + [H] | 120.7 |
| propynyl | CC#Cc1ccc(Cl)[nH]1 | CC#Cc1c[c]c(Cl)[nH]1 + [H] | 120.8 |
| fluoro | Fc1ccc(Cl)[nH]1 | Fc1c[c]c(Cl)[nH]1 + [H] | 120.8 |
| vinyl | C=Cc1ccc(Cl)[nH]1 | C=Cc1c[c]c(Cl)[nH]1 + [H] | 120.8 |
| methoxycarbonyl | COC(=O)c1ccc(Cl)[nH]1 | COC(=O)c1c[c]c(Cl)[nH]1 + [H] | 120.9 |
| trifluoromethyl | FC(F)(F)c1ccc(Cl)[nH]1 | FC(F)(F)c1c[c]c(Cl)[nH]1 + [H] | 121.3 |